Calculated proton affinities (isolated molecules, 298.15 K, from a machine-learned potential, ±0.5 kcal/mol)

C#CCC(C=O)OC:

ion formed: atom; proton affinity (kcal/mol)
C#CCC(C=O)[OH+]C: O; 195.6
C#CCC(C=[OH+])OC: O; 195.6

C=C(C)C(C=O)CCl:

C=C(C)C(C=[OH+])CCl: O; 191.9

C=CC(C)C=O:

C=CC(C)C=[OH+]: O; 192.6

C=CC(C=O)CC#N:

C=CC(C=O)CC#[NH+]: N; 193.5
C=CC(C=[OH+])CC#N: O; 185.9

C=CC(C=O)CCO:

C=CC(C=[OH+])CCO: O; 208.0

C=CCC(C)C=O:

C=CCC(C)C=[OH+]: O; 190.8